Reaction thermochemistry (calculated, isolated molecules, 298.15 K, ±0.8 kcal/mol)

{"reaction": "FC(F)(F)c1ccc(Cl)nc1 + O[N+](=O)[O-] = O=[N+]([O-])c1nc(Cl)ccc1C(F)(F)F + O", "delta_h_kcal_per_mol": -20.5, "gibbs_energy_of_reaction_kcal_per_mol": -19.1}
{"reaction": "FC(F)(F)c1ccc(Cl)nc1 + ClCl = FC(F)(F)c1ccc(Cl)nc1Cl + Cl", "delta_h_kcal_per_mol": -27.1, "gibbs_energy_of_reaction_kcal_per_mol": -26.3}
{"reaction": "FC(F)(F)c1ccc(Cl)nc1 + C = Cc1ccc(Cl)nc1 + FC(F)F", "delta_h_kcal_per_mol": 3.1, "gibbs_energy_of_reaction_kcal_per_mol": 0.8}
{"reaction": "FC(F)(F)c1ccc(Cl)nc1 + O[N+](=O)[O-] = O=[N+]([O-])c1cc(Cl)ncc1C(F)(F)F + O", "delta_h_kcal_per_mol": -19.1, "gibbs_energy_of_reaction_kcal_per_mol": -17.5}